# Acidities, calculated (gas phase, 298.15 K, from a machine-learned potential, ±0.02 eV)

## CC(=O)C=C(O)S(C)=O

ion formed: atom | deprotonation enthalpy (eV)
CC(=O)C=C([O-])S(C)=O: O | 14.124

## CC(=O)C=C(O)[SiH3]

CC(=O)C=C([O-])[SiH3]: O | 14.555

## CC(=O)CC(=O)C=CO

CC(=O)CC(=O)C=C[O-]: O | 14.427
CC(=O)[CH-]C(=O)C=CO: C | 14.444
[CH2-]C(=O)CC(=O)C=CO: C | 15.784

## CCCC(=O)C=C(O)F

CCCC(=O)C=C([O-])F: O | 14.132

## CN(C)CC(=O)C=CO

CN(C)CC(=O)C=C[O-]: O | 14.796
CN(C)[CH-]C(=O)C=CO: C | 15.394

## COC(O)=CC(C)=O

COC([O-])=CC(C)=O: O | 14.543

## CSC(O)=CC(C)=O

CSC([O-])=CC(C)=O: O | 14.639

## NCC(=O)C=CO

NCC(=O)C=C[O-]: O | 14.691
N[CH-]C(=O)C=CO: C | 15.339
[NH-]CC(=O)C=CO: N | 16.801